# Bond dissociation enthalpies, computed (gas phase, 298.15 K, ±0.02 eV)

## CC(C)c1cccc(C(=O)CC(C)(C)C)c1

{"bond": "C-C", "radicals_formed": "methyl radical, [CH3] + C[CH]c1cccc(C(=O)CC(C)(C)C)c1", "bond_dissociation_enthalpy_ev": 3.330}
{"bond": "C-C", "radicals_formed": "[CH2]C(=O)c1cccc(C(C)C)c1 + tert-butyl radical, C[C](C)C", "bond_dissociation_enthalpy_ev": 3.489}
{"bond": "C-C", "radicals_formed": "CC(C)c1cccc([C]=O)c1 + [CH2]C(C)(C)C", "bond_dissociation_enthalpy_ev": 3.625}
{"bond": "C-C", "radicals_formed": "C[C](C)CC(=O)c1cccc(C(C)C)c1 + methyl radical, [CH3]", "bond_dissociation_enthalpy_ev": 3.729}
{"bond": "C-H", "radicals_formed": "C[C](C)c1cccc(C(=O)CC(C)(C)C)c1 + hydrogen atom, [H]", "bond_dissociation_enthalpy_ev": 3.772}
{"bond": "C-H", "radicals_formed": "CC(C)c1cccc(C(=O)[CH]C(C)(C)C)c1 + hydrogen atom, [H]", "bond_dissociation_enthalpy_ev": 4.008}
{"bond": "C-C", "radicals_formed": "CC(C)c1c[c]ccc1 + CC(C)(C)C[C]=O", "bond_dissociation_enthalpy_ev": 4.192}
{"bond": "C-C", "radicals_formed": "isopropyl radical, C[CH]C + CC(C)(C)CC(=O)c1c[c]ccc1", "bond_dissociation_enthalpy_ev": 4.380}
{"bond": "C-H", "radicals_formed": "[CH2]C(C)c1cccc(C(=O)CC(C)(C)C)c1 + hydrogen atom, [H]", "bond_dissociation_enthalpy_ev": 4.409}
{"bond": "C-H", "radicals_formed": "[CH2]C(C)(C)CC(=O)c1cccc(C(C)C)c1 + hydrogen atom, [H]", "bond_dissociation_enthalpy_ev": 4.433}
{"bond": "C-H", "radicals_formed": "CC(C)c1[c]c(C(=O)CC(C)(C)C)ccc1 + hydrogen atom, [H]", "bond_dissociation_enthalpy_ev": 4.788}
{"bond": "C-H", "radicals_formed": "CC(C)c1cc[c]c(C(=O)CC(C)(C)C)c1 + hydrogen atom, [H]", "bond_dissociation_enthalpy_ev": 4.839}
{"bond": "C-H", "radicals_formed": "CC(C)c1[c]ccc(C(=O)CC(C)(C)C)c1 + hydrogen atom, [H]", "bond_dissociation_enthalpy_ev": 4.863}
{"bond": "C-H", "radicals_formed": "CC(C)c1c[c]cc(C(=O)CC(C)(C)C)c1 + hydrogen atom, [H]", "bond_dissociation_enthalpy_ev": 4.881}

## CC(=O)Nc1coc(Cl)n1

{"bond": "C-N", "radicals_formed": "acetyl radical, C[C]=O + [NH]c1coc(Cl)n1", "bond_dissociation_enthalpy_ev": 3.594}
{"bond": "C-C", "radicals_formed": "methyl radical, [CH3] + O=[C]Nc1coc(Cl)n1", "bond_dissociation_enthalpy_ev": 3.929}
{"bond": "N-H", "radicals_formed": "CC(=O)[N]c1coc(Cl)n1 + hydrogen atom, [H]", "bond_dissociation_enthalpy_ev": 4.240}
{"bond": "C-H", "radicals_formed": "[CH2]C(=O)Nc1coc(Cl)n1 + hydrogen atom, [H]", "bond_dissociation_enthalpy_ev": 4.246}
{"bond": "C-Cl", "radicals_formed": "CC(=O)Nc1co[c]n1 + chlorine atom, [Cl]", "bond_dissociation_enthalpy_ev": 4.328}
{"bond": "C-N", "radicals_formed": "CC([NH])=O + Clc1n[c]co1", "bond_dissociation_enthalpy_ev": 5.184}
{"bond": "C-H", "radicals_formed": "CC(=O)Nc1[c]oc(Cl)n1 + hydrogen atom, [H]", "bond_dissociation_enthalpy_ev": 5.372}